Bond dissociation enthalpy by substituent, computed (isolated molecules, 298.15 K, machine-learned potential, ±0.02 eV)

{"substituent": "ethyl", "molecule": "CCCSSCCC", "product": "CC[CH]SSCCC + [H]", "bond_dissociation_enthalpy_ev": 4.077}
{"substituent": "aminomethyl", "molecule": "CCCSSCCN", "product": "CCCSS[CH]CN + [H]", "bond_dissociation_enthalpy_ev": 4.102}
{"substituent": "cyanomethyl", "molecule": "CCCSSCCC#N", "product": "CCCSS[CH]CC#N + [H]", "bond_dissociation_enthalpy_ev": 4.112}
{"substituent": "H", "molecule": "CCCSSC", "product": "[CH2]SSCCC + [H]", "bond_dissociation_enthalpy_ev": 4.127}
{"substituent": "difluoromethyl", "molecule": "CCCSSCC(F)F", "product": "CCCSS[CH]C(F)F + [H]", "bond_dissociation_enthalpy_ev": 4.155}

{"substituent": "tert-butyl", "molecule": "CC(C)(C)c1cocc1F", "product": "CC(C)(C)c1[c]occ1F + [H]", "bond_dissociation_enthalpy_ev": 5.180}
{"substituent": "isopropyl", "molecule": "CC(C)c1cocc1F", "product": "CC(C)c1[c]occ1F + [H]", "bond_dissociation_enthalpy_ev": 5.193}
{"substituent": "methoxycarbonyl", "molecule": "COC(=O)c1cocc1F", "product": "COC(=O)c1[c]occ1F + [H]", "bond_dissociation_enthalpy_ev": 5.248}
{"substituent": "trifluoromethyl", "molecule": "Fc1cocc1C(F)(F)F", "product": "Fc1co[c]c1C(F)(F)F + [H]", "bond_dissociation_enthalpy_ev": 5.260}
{"substituent": "chloro", "molecule": "Fc1cocc1Cl", "product": "Fc1co[c]c1Cl + [H]", "bond_dissociation_enthalpy_ev": 5.266}